Conformers of COCCBS, calculated (gas phase, atoms numbered as in the SMILES, hydrogens last, ±0.1 kcal/mol):

conformer	shape	energy above the lowest (kcal/mol)
1	C1-O2-C3-C4 176°; O2-C3-C4-B5 65°; C3-C4-B5-S6 -12°; C4-B5-S6-H15 -5°	0.00
2	C1-O2-C3-C4 -178°; O2-C3-C4-B5 57°; C3-C4-B5-S6 -139°; C4-B5-S6-H15 -177°	0.62
3	C1-O2-C3-C4 175°; O2-C3-C4-B5 -64°; C3-C4-B5-S6 1°; C4-B5-S6-H15 -174°	0.79
4	C1-O2-C3-C4 179°; O2-C3-C4-B5 -54°; C3-C4-B5-S6 -72°; C4-B5-S6-H15 -1°	1.74
5	C1-O2-C3-C4 178°; O2-C3-C4-B5 -53°; C3-C4-B5-S6 -73°; C4-B5-S6-H15 178°	1.88